## Molecules in contact, computed (isolated molecules, best geometry found, against the relaxed molecules far apart, ±0.4 kJ/mol)

{"pair": "CC(O)(O)C#N with c1ccncc1", "interaction_energy_kj_per_mol": -53.4}